Computed bonds broken and formed (isolated molecules, 298.15 K, bond dissociation enthalpies in kcal/mol, ±0.5 kcal/mol)

CC#CCNOC(C)=O + hydrogen chloride, Cl -> chloromethane, CCl + CC#CCNOC=O
Broken: C-C in CC#CCNOC(C)=O 94.5, Cl-H in hydrogen chloride, Cl 103.0
Formed: C-Cl in chloromethane, CCl 83.6, C-H in CC#CCNOC=O 98.9
ΔH = 197.5 - 182.5 = 15.0 kcal/mol

CC(=O)ONCC(N)=O + methane, C -> CNOC(C)=O + acetamide, CC(N)=O
Broken: N-C in CC(=O)ONCC(N)=O 73.0, C-H in methane, C 104.7
Formed: N-C in CNOC(C)=O 74.1, C-H in acetamide, CC(N)=O 98.5
ΔH = 177.7 - 172.6 = 5.1 kcal/mol

CC(=O)ONCC1CC1 + chlorine, ClCl -> chlorocyclopropane, ClC1CC1 + CC(=O)ONCCl
Broken: C-C in CC(=O)ONCC1CC1 95.4, Cl-Cl in chlorine, ClCl 57.8
Formed: C-Cl in chlorocyclopropane, ClC1CC1 91.7, C-Cl in CC(=O)ONCCl 82.4
ΔH = 153.2 - 174.1 = -20.9 kcal/mol

CC(=O)ONCC1CO1 + hydrogen fluoride, F -> fluoromethyloxirane, FCC1CO1 + CC(=O)ON
Broken: C-N in CC(=O)ONCC1CO1 73.0, F-H in hydrogen fluoride, F 136.3
Formed: C-F in fluoromethyloxirane, FCC1CO1 108.6, N-H in CC(=O)ON 89.6
ΔH = 209.3 - 198.2 = 11.1 kcal/mol

CC(=O)ONCC=O + chlorine, ClCl -> CC(=O)ONCCl + O=CCl
Broken: C-C in CC(=O)ONCC=O 78.2, Cl-Cl in chlorine, ClCl 57.8
Formed: C-Cl in CC(=O)ONCCl 82.4, C-Cl in O=CCl 82.9
ΔH = 136.0 - 165.3 = -29.3 kcal/mol